Calculated bond lengths and angles (isolated molecules, atoms numbered as in the SMILES, hydrogens last)

O=Cc1cc(/C=C\c2snnc2C(=O)Oc2ncon2)c[nH]1

| bond | length (Å) |
| --- | --- |
| O1=C2 | 1.216 |
| C2-C3 | 1.450 |
| C3:C4 | 1.383 |
| C4:C5 | 1.417 |
| C5-C6 | 1.470 |
| C6=C7 | 1.343 |
| C7-C8 | 1.456 |
| C8:S9 | 1.702 |
| S9:N10 | 1.686 |
| N10:N11 | 1.280 |
| N11:C12 | 1.367 |
| C12-C13 | 1.474 |
| C13=O14 | 1.198 |
| C13-O15 | 1.367 |
| O15-C16 | 1.353 |
| C16:N17 | 1.366 |
| N17:C18 | 1.291 |
| C18:O19 | 1.333 |
| O19:N20 | 1.397 |
| C5:C21 | 1.387 |
| C21:N22 | 1.354 |
| N22:C3 | 1.368 |
| C12:C8 | 1.387 |
| N20:C16 | 1.300 |

| angle | value (degrees) |
| --- | --- |
| O1-C2-C3 | 122.7 |
| C2-C3-C4 | 131.7 |
| C2-C3-N22 | 120.5 |
| C4-C3-N22 | 107.8 |
| C3-C4-C5 | 107.3 |
| C4-C5-C6 | 127.4 |
| C4-C5-C21 | 106.7 |
| C6-C5-C21 | 126.0 |
| C5-C6-C7 | 124.8 |
| C6-C7-C8 | 125.7 |
| C7-C8-S9 | 126.8 |
| C7-C8-C12 | 127.1 |
| S9-C8-C12 | 106.0 |
| C8-S9-N10 | 93.5 |

CCC[Si@@](C)(CCl)c1nccnc1C[C@H]1CCCN1

| bond | length (Å) |
| --- | --- |
| C1-C2 | 1.523 |
| C2-C3 | 1.531 |
| C3-Si4 | 1.866 |
| Si4-C5 | 1.865 |
| Si4-C6 | 1.884 |
| C6-Cl7 | 1.799 |
| Si4-C8 | 1.900 |
| C8:N9 | 1.351 |
| N9:C10 | 1.329 |
| C10:C11 | 1.387 |
| C11:N12 | 1.330 |
| N12:C13 | 1.342 |
| C13-C14 | 1.501 |
| C14-C15 | 1.530 |
| C15-C16 | 1.536 |
| C16-C17 | 1.542 |
| C17-C18 | 1.546 |
| C18-N19 | 1.468 |
| C13:C8 | 1.409 |
| N19-C15 | 1.469 |

| angle | value (degrees) |
| --- | --- |
| C1-C2-C3 | 112.3 |
| C2-C3-Si4 | 114.2 |
| C3-Si4-C5 | 111.7 |
| C3-Si4-C6 | 108.4 |
| C3-Si4-C8 | 106.6 |
| C5-Si4-C6 | 106.8 |
| C5-Si4-C8 | 107.3 |
| C6-Si4-C8 | 116.1 |
| Si4-C6-Cl7 | 112.0 |
| Si4-C8-N9 | 107.4 |
| Si4-C8-C13 | 132.7 |
| N9-C8-C13 | 119.9 |
| C8-N9-C10 | 118.1 |
| N9-C10-C11 | 121.4 |

C=C[C@@H](N/C=C/CC(C)=O)OC(C)=O

| bond | length (Å) |
| --- | --- |
| C1=C2 | 1.330 |
| C2-C3 | 1.499 |
| C3-N4 | 1.432 |
| N4-C5 | 1.401 |
| C5=C6 | 1.335 |
| C6-C7 | 1.502 |
| C7-C8 | 1.521 |
| C8-C9 | 1.506 |
| C8=O10 | 1.212 |
| C3-O11 | 1.458 |
| O11-C12 | 1.347 |
| C12-C13 | 1.497 |
| C12=O14 | 1.207 |

| angle | value (degrees) |
| --- | --- |
| C1-C2-C3 | 124.0 |
| C2-C3-N4 | 114.0 |
| C2-C3-O11 | 104.5 |
| N4-C3-O11 | 112.2 |
| C3-N4-C5 | 115.1 |
| N4-C5-C6 | 124.5 |
| C5-C6-C7 | 122.3 |
| C6-C7-C8 | 108.2 |
| C7-C8-C9 | 116.7 |
| C7-C8-O10 | 121.1 |
| C9-C8-O10 | 122.1 |
| C3-O11-C12 | 115.3 |
| O11-C12-C13 | 111.1 |
| O11-C12-O14 | 123.2 |